## Calculated conformers (isolated molecules, atoms numbered as in the SMILES, hydrogens last, from a machine-learned potential, ±0.4 kJ/mol)

### Clc1cncnc1CCC[C@@H]1CN[C@H]2NCC[C@@H]2C1

| conformer | shape | energy above the lowest (kJ/mol) |
| --- | --- | --- |
| 1 | N6-C7-C8-C9 -93°; C7-C8-C9-C10 178°; C8-C9-C10-C11 177°; C9-C10-C11-C12 -174°; C10 on C11 equatorial; N15 on C14 equatorial; C17 on C18 equatorial | 0.00 |
| 2 | N6-C7-C8-C9 94°; C7-C8-C9-C10 177°; C8-C9-C10-C11 58°; C9-C10-C11-C12 -180°; C10 on C11 equatorial; N15 on C14 equatorial; C17 on C18 equatorial | 0.03 |
| 3 | N6-C7-C8-C9 94°; C7-C8-C9-C10 176°; C8-C9-C10-C11 58°; C9-C10-C11-C12 180°; C10 on C11 equatorial; N15 on C14 equatorial; C17 on C18 equatorial | 0.24 |
| 4 | N6-C7-C8-C9 -94°; C7-C8-C9-C10 -179°; C8-C9-C10-C11 -175°; C9-C10-C11-C12 -65°; C10 on C11 equatorial; N15 on C14 equatorial; C17 on C18 equatorial | 0.49 |
| 5 | N6-C7-C8-C9 99°; C7-C8-C9-C10 -64°; C8-C9-C10-C11 -174°; C9-C10-C11-C12 -66°; C10 on C11 equatorial; N15 on C14 equatorial; C17 on C18 equatorial | 1.00 |

### Clc1cncnc1CCC[C@@H]1CN[C@H]2NCC[C@H]2C1

| conformer | shape | energy above the lowest (kJ/mol) |
| --- | --- | --- |
| 1 | N6-C7-C8-C9 -91°; C7-C8-C9-C10 176°; C8-C9-C10-C11 59°; C9-C10-C11-C12 -180°; C10 on C11 equatorial; N15 on C14 equatorial; C17 on C18 axial | 0.00 |
| 2 | N6-C7-C8-C9 95°; C7-C8-C9-C10 -175°; C8-C9-C10-C11 -58°; C9-C10-C11-C12 -57°; C10 on C11 equatorial; N15 on C14 equatorial; C17 on C18 axial | 1.08 |
| 3 | N6-C7-C8-C9 -100°; C7-C8-C9-C10 63°; C8-C9-C10-C11 175°; C9-C10-C11-C12 -173°; C10 on C11 equatorial; N15 on C14 equatorial; C17 on C18 axial | 2.61 |
| 4 | N6-C7-C8-C9 99°; C7-C8-C9-C10 -64°; C8-C9-C10-C11 180°; C9-C10-C11-C12 -175°; C10 on C11 equatorial; N15 on C14 equatorial; C17 on C18 axial | 3.33 |
| 5 | N6-C7-C8-C9 -102°; C7-C8-C9-C10 60°; C8-C9-C10-C11 179°; C9-C10-C11-C12 -70°; C10 on C11 equatorial; N15 on C14 equatorial; C17 on C18 axial | 3.52 |

### Clc1cnnnc1CS[C@@H]1CCSC1

| conformer | shape | energy above the lowest (kJ/mol) |
| --- | --- | --- |
| 1 | N6-C7-C8-S9 99°; C7-C8-S9-C10 -63°; C8-S9-C10-C11 -62° | 0.00 |
| 2 | N6-C7-C8-S9 -99°; C7-C8-S9-C10 66°; C8-S9-C10-C11 180° | 0.08 |
| 3 | N6-C7-C8-S9 99°; C7-C8-S9-C10 -62°; C8-S9-C10-C11 -65° | 2.43 |
| 4 | N6-C7-C8-S9 -99°; C7-C8-S9-C10 64°; C8-S9-C10-C11 -99° | 3.68 |
| 5 | N6-C7-C8-S9 109°; C7-C8-S9-C10 -87°; C8-S9-C10-C11 -173° | 3.75 |

### Clc1coc(OC[C@@H]2c3ncnnc3[C@H]3CCCC[C@@H]23)c1

| conformer | shape | energy above the lowest (kJ/mol) |
| --- | --- | --- |
| 1 | O4-C5-O6-C7 180°; C5-O6-C7-C8 -178°; O6-C7-C8-C9 62°; C14 on C15 equatorial; C8 on C20 axial | 0.00 |
| 2 | O4-C5-O6-C7 -170°; C5-O6-C7-C8 74°; O6-C7-C8-C9 -179°; C14 on C15 equatorial; C8 on C20 axial | 0.18 |
| 3 | O4-C5-O6-C7 177°; C5-O6-C7-C8 -178°; O6-C7-C8-C9 -175°; C14 on C15 equatorial; C8 on C20 axial | 0.38 |
| 4 | O4-C5-O6-C7 41°; C5-O6-C7-C8 63°; O6-C7-C8-C9 -177°; C14 on C15 equatorial; C8 on C20 axial | 2.30 |
| 5 | O4-C5-O6-C7 0°; C5-O6-C7-C8 -179°; O6-C7-C8-C9 61°; C14 on C15 equatorial; C8 on C20 axial | 5.74 |

### Clc1nc(/C=N/c2nnsn2)no1

| conformer | shape | energy above the lowest (kJ/mol) |
| --- | --- | --- |
| 1 | N3-C4-C5-N6 1°; C5-N6-C7-N8 20° | 0.00 |
| 2 | N3-C4-C5-N6 173°; C5-N6-C7-N8 -21° | 5.39 |

### Clc1nc(/C=N\c2nnsn2)no1

| conformer | shape | energy above the lowest (kJ/mol) |
| --- | --- | --- |
| 1 | N3-C4-C5-N6 3°; C5-N6-C7-N8 83° | 0.00 |
| 2 | N3-C4-C5-N6 -177°; C5-N6-C7-N8 83° | 4.94 |